# Heats of reaction (calculated, gas phase, 298.15 K, from a machine-learned potential, ±3 kJ/mol)

reaction	reaction enthalpy (kJ/mol)
CC(=O)Oc1ccnc(Cl)n1 + chlorine (ClCl) → CC(=O)Oc1nc(Cl)ncc1Cl + hydrogen chloride (Cl)	-107.7
CC(=O)Oc1ccnc(Cl)n1 + water (O) → acetic acid (CC(=O)O) + Oc1ccnc(Cl)n1	-37.8
CC(=O)Oc1ccnc(O)n1 + nitric acid (O[N+](=O)[O-]) → CC(=O)Oc1cc([N+](=O)[O-])nc(O)n1 + water (O)	-106.8
CC(=O)Oc1ccnc(O)n1 + water (O) → acetic acid (CC(=O)O) + Oc1ccnc(O)n1	-38.7
CC(=O)Oc1ccnc(S(C)(=O)=O)n1 + methane (C) → ethane (CC) + CS(=O)(=O)c1nccc(OC=O)n1	40.6
CC(=O)Oc1ccnc(S(C)(=O)=O)n1 + chlorine (ClCl) → CC(=O)Oc1nc(S(C)(=O)=O)ncc1Cl + hydrogen chloride (Cl)	-107.1
CC(=O)Oc1nccc(C(N)=O)n1 + water (O) → CC(=O)Oc1nccc(C(=O)O)n1 + ammonia (N)	20.5
CC(=O)Oc1nccc(C(N)=O)n1 + nitric acid (O[N+](=O)[O-]) → CC(=O)Oc1nc(C(N)=O)cc([N+](=O)[O-])n1 + water (O)	-102.0
CC(=O)Oc1nccc(CN)n1 + chlorine (ClCl) → CC(=O)Oc1ncc(Cl)c(CN)n1 + hydrogen chloride (Cl)	-114.5
CC(=O)Oc1nccc(S(C)(=O)=O)n1 + methane (C) → ethane (CC) + CS(=O)(=O)c1ccnc(OC=O)n1	46.4
CC(=O)Oc1nccc(S(C)(=O)=O)n1 + chlorine (ClCl) → CS(=O)(=O)c1ccnc(OC(=O)CCl)n1 + hydrogen chloride (Cl)	-92.7
CC(=O)Oc1nccc(S)n1 + chlorine (ClCl) → CC(=O)Oc1nc(S)cc(Cl)n1 + hydrogen chloride (Cl)	-125.1
CC(=O)Oc1nccc(S)n1 + nitric acid (O[N+](=O)[O-]) → CC(=O)Oc1nc(S)cc([N+](=O)[O-])n1 + water (O)	-106.2
CC(=O)c1ccnc(C(C)(C)C)n1 + chlorine (ClCl) → CC(=O)c1ccnc(C(C)(C)CCl)n1 + hydrogen chloride (Cl)	-121.8
CC(=O)c1ccnc(C(C)(C)C)n1 + methylamine (CN) → CN=C(C)c1ccnc(C(C)(C)C)n1 + water (O)	-9.0